# Computed reaction energies (gas phase, 298.15 K, ±2 to 5 kJ/mol)

reaction	heat of reaction (kJ/mol)	Gibbs energy of reaction (kJ/mol)
O=C(OC1CCC2CCCC2C1Cl)c1cccc2nnccc12 + Cl → O=C(OC1CCC2CCCC2C1)c1cccc2nnccc12 + ClCl	128	124
Cc1cccc2nnccc12 + O=COC1CCC2CCCC2C1 → O=C(OC1CCC2CCCC2C1)c1cccc2nnccc12 + C	-33	-19
O=C(OC1CCC2CCCC2C1)c1cc([N+](=O)[O-])cc2nnccc12 + O → O=C(OC1CCC2CCCC2C1)c1cccc2nnccc12 + O[N+](=O)[O-]	115	107
O=C(OC1CCC2CCCC2C1)c1cccc2nncc([N+](=O)[O-])c12 + O → O=C(OC1CCC2CCCC2C1)c1cccc2nnccc12 + O[N+](=O)[O-]	90	81
O=C(O)c1cccc2nnccc12 + OC1CCC2CCCC2C1 → O=C(OC1CCC2CCCC2C1)c1cccc2nnccc12 + O	-22	-11
O=C(OC1CCC2CCCC2(Cl)C1)c1cccc2nnccc12 + Cl → O=C(OC1CCC2CCCC2C1)c1cccc2nnccc12 + ClCl	139	133
O=C(OC1CCC2CCCC2C1)c1cccc2nncc(Cl)c12 + Cl → O=C(OC1CCC2CCCC2C1)c1cccc2nnccc12 + ClCl	94	90
O=C(OC1CCC2CCCC2C1)c1c(Cl)ccc2nnccc12 + Cl → O=C(OC1CCC2CCCC2C1)c1cccc2nnccc12 + ClCl	105	103
C=CCC1C=COC1Cl + Cl → C=CCC1C=COC1 + ClCl	138	133
C=CC + CC1C=COC1 → C=CCC1C=COC1 + C	-12	-3
C=CC(Cl)C1C=COC1 + Cl → C=CCC1C=COC1 + ClCl	129	127
BrCCCC1C=COC1 → C=CCC1C=COC1 + Br	71	24
CCCC1C=COC1 → C=CCC1C=COC1 + [H][H]	125	89
C=CCC1COC(O)C1 → C=CCC1C=COC1 + O	66	19
C1=CCC(CC2C=COC2)CC1 → C=CCC1C=COC1 + C=CC=C	164	101
C=C + CCC1C=COC1 → C=CCC1C=COC1 + C	-22	-19
CCSC(=O)CC(C)(C)CCl + Cl → CCSC(=O)CC(C)(C)C + ClCl	119	117
CC(C)(C)CC(=O)SCCCl + Cl → CCSC(=O)CC(C)(C)C + ClCl	118	116
CCC(C)(C)C + CCSC=O → CCSC(=O)CC(C)(C)C + C	-45	-34
CCS(=O)C(=O)CC(C)(C)C + O → CCSC(=O)CC(C)(C)C + OO	175	170
CCC1(Cl)CN(C(C)=O)C1 + Cl → CCC1CN(C(C)=O)C1 + ClCl	132	128
CC + CC(=O)N1CC(C)C1 → CCC1CN(C(C)=O)C1 + C	-12	-9
CCC1CN(C(=O)CCl)C1 + Cl → CCC1CN(C(C)=O)C1 + ClCl	104	101
CCCC(N)(O)c1cc([N+](=O)[O-])cs1 + O → CCCC(N)(O)c1cccs1 + O[N+](=O)[O-]	119	113
CCCC(N)(O)c1sccc1Cl + Cl → CCCC(N)(O)c1cccs1 + ClCl	113	108
CCCC(N)(O)c1ccc(Cl)s1 + Cl → CCCC(N)(O)c1cccs1 + ClCl	103	102
CC(Cl)CC(N)(O)c1cccs1 + Cl → CCCC(N)(O)c1cccs1 + ClCl	133	127
CCCC + NC(O)c1cccs1 → CCCC(N)(O)c1cccs1 + C	-38	-28
CC + CCC(N)(O)c1cccs1 → CCCC(N)(O)c1cccs1 + C	-11	-8
CCC=C(N)c1cccs1 + O → CCCC(N)(O)c1cccs1	-48	0
NC(O)(CCCCl)c1cccs1 + Cl → CCCC(N)(O)c1cccs1 + ClCl	118	115
COc1nc2ccccc2[nH]1 + O=C=O → COc1nc2ccc(C(=O)O)cc2[nH]1	11	56
CNC(=O)c1ccc2nc(OC)[nH]c2c1 + O → COc1nc2ccc(C(=O)O)cc2[nH]1 + CN	22	19
COC(=O)c1ccc2nc(OC)[nH]c2c1 + O → COc1nc2ccc(C(=O)O)cc2[nH]1 + CO	20	15
COc1nc2cc(Cl)c(C(=O)O)cc2[nH]1 + Cl → COc1nc2ccc(C(=O)O)cc2[nH]1 + ClCl	95	93
O=C(O)c1ccc2nc(OCCl)[nH]c2c1 + Cl → COc1nc2ccc(C(=O)O)cc2[nH]1 + ClCl	117	113
COc1nc2ccc(C)cc2[nH]1 + O=CO → COc1nc2ccc(C(=O)O)cc2[nH]1 + C	-50	-38
COc1nc2ccc(C(=O)O)c([N+](=O)[O-])c2[nH]1 + O → COc1nc2ccc(C(=O)O)cc2[nH]1 + O[N+](=O)[O-]	101	93
COc1nc2c(Cl)cc(C(=O)O)cc2[nH]1 + Cl → COc1nc2ccc(C(=O)O)cc2[nH]1 + ClCl	117	115
N#CC(O)c1cnc(Br)cn1 → O=Cc1cnc(Br)cn1 + C#N	46	-1
O=Cc1ncc(Br)nc1Cl + Cl → O=Cc1cnc(Br)cn1 + ClCl	107	104
COC(O)c1cnc(Br)cn1 → O=Cc1cnc(Br)cn1 + CO	48	-5
O=Cc1cnc(Br)c([N+](=O)[O-])n1 + O → O=Cc1cnc(Br)cn1 + O[N+](=O)[O-]	85	80
OCc1cnc(Br)cn1 → O=Cc1cnc(Br)cn1 + [H][H]	75	39
ON=Cc1cnc(Br)cn1 + O → O=Cc1cnc(Br)cn1 + NO	60	54
O=Cc1cnc(Br)c(Cl)n1 + Cl → O=Cc1cnc(Br)cn1 + ClCl	115	113
CN=Cc1cnc(Br)cn1 + O → O=Cc1cnc(Br)cn1 + CN	31	26
NC(=O)C1(Cl)CCC(F)C1 + Cl → NC(=O)C1CCC(F)C1 + ClCl	126	121
CC1CCC(F)C1 + NC=O → NC(=O)C1CCC(F)C1 + C	-38	-29
NC(=O)C1CC(F)CC1Cl + Cl → NC(=O)C1CCC(F)C1 + ClCl	126	121
N + O=C(O)C1CCC(F)C1 → NC(=O)C1CCC(F)C1 + O	-5	-7